Bond dissociation enthalpy by substituent (calculated, isolated molecules, 298.15 K, ±0.5 kcal/mol):

substituent,molecule,product,bond dissociation enthalpy (kcal/mol)
nitroamino,CSCCC(C)N[N+](=O)[O-],CSCC[C](C)N[N+](=O)[O-] + [H],95.3
acetoxy,CSCCC(C)OC(C)=O,CSCC[C](C)OC(C)=O + [H],98.6
tert-butyl,CSCCC(C)C(C)(C)C,CSCC[C](C)C(C)(C)C + [H],96.6
aminomethyl,CSCCC(C)CN,CSCC[C](C)CN + [H],96.6
chloro,CSCCC(C)Cl,CSCC[C](C)Cl + [H],96.7

substituent,molecule,product,bond dissociation enthalpy (kcal/mol)
formyl,O=CCNC(=O)CCc1ccccc1,[CH2]C=O + [NH]C(=O)CCc1ccccc1,90.5
trimethylsilyl,C[Si](C)(C)CNC(=O)CCc1ccccc1,[CH2][Si](C)(C)C + [NH]C(=O)CCc1ccccc1,93.6
aminomethyl,NCCNC(=O)CCc1ccccc1,[CH2]CN + [NH]C(=O)CCc1ccccc1,100.0
phenyl,O=C(CCc1ccccc1)NCc1ccccc1,[NH]C(=O)CCc1ccccc1 + [CH2]c1ccccc1,86.1
chloro,O=C(CCc1ccccc1)NCCl,[NH]C(=O)CCc1ccccc1 + [CH2]Cl,95.3